**Calculated conformers (isolated molecules, atoms numbered as in the SMILES, hydrogens last, machine-learned potential, ±0.1 kcal/mol)**

CC[C@H]1Nc2onnc2[C@H]([C@@H](C)c2ccnnn2)C[C@@H]1OC

| conformer | shape | ΔE (kcal/mol) |
| --- | --- | --- |
| 1 | C1-C2-C3-N4 -67°; C9-C10-C11-C12 170°; C10-C11-C13-C14 99°; C19-C20-O21-C22 80° | 0.00 |
| 2 | C1-C2-C3-N4 59°; C9-C10-C11-C12 171°; C10-C11-C13-C14 98°; C19-C20-O21-C22 81° | 0.52 |
| 3 | C1-C2-C3-N4 61°; C9-C10-C11-C12 -57°; C10-C11-C13-C14 -116°; C19-C20-O21-C22 85° | 1.46 |
| 4 | C1-C2-C3-N4 177°; C9-C10-C11-C12 175°; C10-C11-C13-C14 94°; C19-C20-O21-C22 81° | 1.71 |
| 5 | C1-C2-C3-N4 61°; C9-C10-C11-C12 72°; C10-C11-C13-C14 128°; C19-C20-O21-C22 86° | 1.95 |

CC[C@H]1Nc2onnc2[C@@H]([C@H](C)c2ccnnn2)C[C@H]1OC

| conformer | shape | ΔE (kcal/mol) |
| --- | --- | --- |
| 1 | C1-C2-C3-N4 68°; C9-C10-C11-C12 -162°; C10-C11-C13-C14 -91°; C19-C20-O21-C22 -63° | 0.00 |
| 2 | C1-C2-C3-N4 175°; C9-C10-C11-C12 -175°; C10-C11-C13-C14 -102°; C19-C20-O21-C22 -79° | 0.21 |
| 3 | C1-C2-C3-N4 65°; C9-C10-C11-C12 56°; C10-C11-C13-C14 116°; C19-C20-O21-C22 -83° | 0.23 |
| 4 | C1-C2-C3-N4 64°; C9-C10-C11-C12 -71°; C10-C11-C13-C14 -131°; C19-C20-O21-C22 -84° | 0.73 |
| 5 | C1-C2-C3-N4 64°; C9-C10-C11-C12 -70°; C10-C11-C13-C14 -127°; C19-C20-O21-C22 -146° | 1.61 |

CC[C@H]1O[C@H](B(O)O)C[C@H](C)[C@H]1/C=N\c1nc([N+](=O)[O-])cnc1N

| conformer | shape | ΔE (kcal/mol) |
| --- | --- | --- |
| 1 | C1-C2-C3-O4 52°; O4-C5-B6-O7 1°; C5-B6-O7-H32 0°; C5-B6-O8-H33 179°; C10-C12-C13-N14 -138°; C2 on C3 axial; B6 on C5 equatorial; C11 on C10 equatorial; C13 on C12 equatorial; hydrogen bond O7-H···O4 2.11 Å | 0.00 |
| 2 | C1-C2-C3-O4 65°; O4-C5-B6-O7 6°; C5-B6-O7-H32 176°; C5-B6-O8-H33 -176°; C10-C12-C13-N14 -98°; C2 on C3 equatorial; B6 on C5 axial; C11 on C10 axial; C13 on C12 axial | 7.12 |
| 3 | C1-C2-C3-O4 66°; O4-C5-B6-O7 5°; C5-B6-O7-H32 176°; C5-B6-O8-H33 -177°; C10-C12-C13-N14 -72°; C2 on C3 equatorial; B6 on C5 axial; C11 on C10 axial; C13 on C12 axial | 8.47 |
| 4 | C1-C2-C3-O4 63°; O4-C5-B6-O7 6°; C5-B6-O7-H32 176°; C5-B6-O8-H33 -176°; C10-C12-C13-N14 -69°; C2 on C3 equatorial; B6 on C5 axial; C11 on C10 axial; C13 on C12 axial | 8.57 |
| 5 | C1-C2-C3-O4 177°; O4-C5-B6-O7 5°; C5-B6-O7-H32 176°; C5-B6-O8-H33 -176°; C10-C12-C13-N14 -78°; C2 on C3 equatorial; B6 on C5 axial; C11 on C10 axial; C13 on C12 axial | 8.69 |

CC[C@H]1O[C@H](B(O)O)C[C@H](C)[C@@H]1/C=N/c1nc([N+](=O)[O-])cnc1N

| conformer | shape | ΔE (kcal/mol) |
| --- | --- | --- |
| 1 | C1-C2-C3-O4 52°; O4-C5-B6-O7 1°; C5-B6-O7-H32 0°; C5-B6-O8-H33 179°; C10-C12-C13-N14 113°; C2 on C3 axial; B6 on C5 equatorial; C11 on C10 equatorial; C13 on C12 axial; hydrogen bond O7-H···O4 2.12 Å | 0.00 |
| 2 | C1-C2-C3-O4 51°; O4-C5-B6-O7 1°; C5-B6-O7-H32 -1°; C5-B6-O8-H33 180°; C10-C12-C13-N14 117°; C2 on C3 axial; B6 on C5 equatorial; C11 on C10 equatorial; C13 on C12 axial; hydrogen bond O7-H···O4 2.13 Å | 0.40 |
| 3 | C1-C2-C3-O4 164°; O4-C5-B6-O7 0°; C5-B6-O7-H32 0°; C5-B6-O8-H33 179°; C10-C12-C13-N14 116°; C2 on C3 axial; B6 on C5 equatorial; C11 on C10 equatorial; C13 on C12 axial; hydrogen bond O7-H···O4 2.12 Å | 0.73 |
| 4 | C1-C2-C3-O4 61°; O4-C5-B6-O7 -177°; C5-B6-O7-H32 0°; C5-B6-O8-H33 0°; C10-C12-C13-N14 117°; hydrogen bond O8-H···O4 2.11 Å | 6.91 |